Bird cut from magnesium oxide, Mg18O18, heated, 1.5 ps at each temperature, computed

temperature (K),bonds left from before heating,pieces,outcome
300,100%,1,bends but holds
700,100%,1,bends but holds
1100,98%,1,bends but holds
1600,84%,1,rearranges
2200,66%,1,loses its order

---

Heart cut from gallium nitride, Ga11N11, heated, 1.5 ps at each temperature

temperature (K),bonds left from before heating,pieces,outcome
300,100%,1,bends but holds
700,97%,1,bends but holds
1100,93%,1,bends but holds
1600,72%,2,loses a piece
2200,66%,2,loses its order and sheds a piece

Pieces at the end of 1600 K: Ga11N9 and N2 (nitrogen)

Relaxed (Å):
Ga (-3.71, -0.69, 4.89); N (-3.29, -1.52, 3.31); N (-3.33, -0.01, 6.45); Ga (-1.70, -2.57, 3.94); Ga (-2.29, -0.38, 2.23); Ga (-1.51, -0.35, 6.29); N (-0.93, -0.83, 0.99); N (-0.86, -1.97, 5.47); N (-1.07, 0.99, 2.70); Ga (0.01, -2.01, 2.25); Ga (0.15, 0.77, 1.13); Ga (0.04, 0.33, 4.13); N (1.19, -1.06, 3.37); N (1.99, 0.94, 8.49); N (1.68, 1.46, 0.56); N (-0.06, 0.81, 5.93); Ga (1.09, -2.24, 5.12); Ga (2.86, 1.05, 1.80); Ga (1.56, 0.28, 6.76); N (2.47, -1.04, 5.83); N (3.98, 0.66, 3.12); Ga (2.98, -0.42, 4.14)